## Reaction thermochemistry, computed (gas phase, 298.15 K, ±0.7 kcal/mol)

reaction: ΔH (kcal/mol)
C#Cc1cccc(OCC(F)(F)F)c1[N+](=O)[O-] + O ⇌ C#Cc1cccc(OCC(F)(F)F)c1 + O[N+](=O)[O-]: 21.1
C#Cc1cccc(OC)c1 + CC(F)(F)F ⇌ C#Cc1cccc(OCC(F)(F)F)c1 + C: 1.2
Cc1cocc1N(C)C + O=CO ⇌ CN(C)c1cocc1C(=O)O + C: -9.2
CN(C)c1c(C(=O)O)coc1[N+](=O)[O-] + O ⇌ CN(C)c1cocc1C(=O)O + O[N+](=O)[O-]: 23.8
CC + CCCOC(=O)C(O)CO ⇌ CC(C)COC(=O)C(O)CO + C: -4.1
CC(C)COC(=O)C=CO + O ⇌ CC(C)COC(=O)C(O)CO: 0.9
CO + Cc1cccc(S(=O)(=O)NC[N+](=O)[O-])c1 ⇌ O=[N+]([O-])CNS(=O)(=O)c1cccc(CO)c1 + C: -5.5
O=[N+]([O-])C(Cl)NS(=O)(=O)c1cccc(CO)c1 + Cl ⇌ O=[N+]([O-])CNS(=O)(=O)c1cccc(CO)c1 + ClCl: 22.0
C=CCN + CC(=O)OCO ⇌ C=CC(N)C(=O)OCO + C: -3.6
NC(C(=O)OCO)C1CC=CCC1 ⇌ C=CC(N)C(=O)OCO + C=CC=C: 39.9
CCCCN + CCCOC ⇌ COCCCCCCN + C: -2.8
COCCC(Cl)CCCN + Cl ⇌ COCCCCCCN + ClCl: 32.1
COP(=O)(OC)OCCCCC=O ⇌ COP(=O)(OC)OCC=CCC=O + [H][H]: 31.4
COP(=O)(OC)OCC=CCCO ⇌ COP(=O)(OC)OCC=CCC=O + [H][H]: 17.9
CC(CCN)CC(N)Cl + Cl ⇌ CC(CCN)CCN + ClCl: 36.6
CC + NCCCCCN ⇌ CC(CCN)CCN + C: -3.8